Bond strengths (calculated, gas phase, 298.15 K, from a machine-learned potential, ±0.5 kcal/mol)

**O=[N+]([O-])c1cccc(CCS)c1**

{"bond": "C-C", "radicals_formed": "O=[N+]([O-])c1c[c]ccc1 + [CH2]CS", "bond_dissociation_enthalpy_kcal_per_mol": 103.4}
{"bond": "C-C", "radicals_formed": "[CH2]c1cccc([N+](=O)[O-])c1 + [CH2]S", "bond_dissociation_enthalpy_kcal_per_mol": 72.3}
{"bond": "C-S", "radicals_formed": "[CH2]Cc1cccc([N+](=O)[O-])c1 + [SH]", "bond_dissociation_enthalpy_kcal_per_mol": 75.5}
{"bond": "C-H", "radicals_formed": "O=[N+]([O-])c1[c]ccc(CCS)c1 + [H]", "bond_dissociation_enthalpy_kcal_per_mol": 115.8}
{"bond": "C-H", "radicals_formed": "O=[N+]([O-])c1c[c]cc(CCS)c1 + [H]", "bond_dissociation_enthalpy_kcal_per_mol": 113.4}
{"bond": "C-H", "radicals_formed": "O=[N+]([O-])c1cc[c]c(CCS)c1 + [H]", "bond_dissociation_enthalpy_kcal_per_mol": 113.6}
{"bond": "C-H", "radicals_formed": "O=[N+]([O-])c1cccc([CH]CS)c1 + [H]", "bond_dissociation_enthalpy_kcal_per_mol": 88.4}
{"bond": "C-H", "radicals_formed": "O=[N+]([O-])c1cccc(C[CH]S)c1 + [H]", "bond_dissociation_enthalpy_kcal_per_mol": 94.2}
{"bond": "S-H", "radicals_formed": "O=[N+]([O-])c1cccc(CC[S])c1 + [H]", "bond_dissociation_enthalpy_kcal_per_mol": 87.6}
{"bond": "C-H", "radicals_formed": "O=[N+]([O-])c1[c]c(CCS)ccc1 + [H]", "bond_dissociation_enthalpy_kcal_per_mol": 115.2}
{"bond": "C-N", "radicals_formed": "O=[N+][O-] + SCCc1c[c]ccc1", "bond_dissociation_enthalpy_kcal_per_mol": 73.5}

**CC(=O)CC(=O)N=CCC(=O)O**

{"bond": "C-C", "radicals_formed": "[CH3] + O=[C]CC(=O)N=CCC(=O)O", "bond_dissociation_enthalpy_kcal_per_mol": 86.8}
{"bond": "C-C", "radicals_formed": "C[C]=O + [CH2]C(=O)N=CCC(=O)O", "bond_dissociation_enthalpy_kcal_per_mol": 78.6}
{"bond": "C-C", "radicals_formed": "[CH2]C(C)=O + O=[C]N=CCC(=O)O", "bond_dissociation_enthalpy_kcal_per_mol": 66.8}
{"bond": "C-N", "radicals_formed": "CC(=O)C[C]=O + [N]=CCC(=O)O", "bond_dissociation_enthalpy_kcal_per_mol": 78.3}
{"bond": "C-C", "radicals_formed": "[CH]=NC(=O)CC(C)=O + [CH2]C(=O)O", "bond_dissociation_enthalpy_kcal_per_mol": 89.4}
{"bond": "C-C", "radicals_formed": "[CH2]C=NC(=O)CC(C)=O + O=[C]O", "bond_dissociation_enthalpy_kcal_per_mol": 80.7}
{"bond": "C-O", "radicals_formed": "CC(=O)CC(=O)N=CC[C]=O + [OH]", "bond_dissociation_enthalpy_kcal_per_mol": 110.2}
{"bond": "C-H", "radicals_formed": "[CH2]C(=O)CC(=O)N=CCC(=O)O + [H]", "bond_dissociation_enthalpy_kcal_per_mol": 96.6}
{"bond": "C-H", "radicals_formed": "CC(=O)[CH]C(=O)N=CCC(=O)O + [H]", "bond_dissociation_enthalpy_kcal_per_mol": 95.4}
{"bond": "C-H", "radicals_formed": "CC(=O)CC(=O)N=[C]CC(=O)O + [H]", "bond_dissociation_enthalpy_kcal_per_mol": 102.1}
{"bond": "C-H", "radicals_formed": "CC(=O)CC(=O)N=C[CH]C(=O)O + [H]", "bond_dissociation_enthalpy_kcal_per_mol": 88.0}
{"bond": "O-H", "radicals_formed": "CC(=O)CC(=O)N=CCC([O])=O + [H]", "bond_dissociation_enthalpy_kcal_per_mol": 111.2}

**CP(C)CCC=O**

{"bond": "C-P", "radicals_formed": "[CH3] + C[P]CCC=O", "bond_dissociation_enthalpy_kcal_per_mol": 74.3}
{"bond": "C-P", "radicals_formed": "C[P]C + [CH2]CC=O", "bond_dissociation_enthalpy_kcal_per_mol": 72.6}
{"bond": "C-C", "radicals_formed": "[CH2]P(C)C + [CH2]C=O", "bond_dissociation_enthalpy_kcal_per_mol": 77.6}
{"bond": "C-C", "radicals_formed": "[CH2]CP(C)C + [CH]=O", "bond_dissociation_enthalpy_kcal_per_mol": 82.3}
{"bond": "C-H", "radicals_formed": "[CH2]P(C)CCC=O + [H]", "bond_dissociation_enthalpy_kcal_per_mol": 97.5}
{"bond": "C-H", "radicals_formed": "CP(C)[CH]CC=O + [H]", "bond_dissociation_enthalpy_kcal_per_mol": 95.7}
{"bond": "C-H", "radicals_formed": "CP(C)C[CH]C=O + [H]", "bond_dissociation_enthalpy_kcal_per_mol": 88.1}
{"bond": "C-H", "radicals_formed": "CP(C)CC[C]=O + [H]", "bond_dissociation_enthalpy_kcal_per_mol": 89.3}